Calculated enthalpies of isomers of C10H18FN4OPSi (gas phase, 298.15 K, machine-learned potential, ±0.3 kcal/mol):

| isomer | enthalpy above the lowest of these (kcal/mol) |
| --- | --- |
| C#CC[Si@@](C)(CCCO)n1nnc([P@@](C)CF)n1 | 1.8 |
| C#CC[Si@@](C)(CCCO)n1nnc([P@](C)CF)n1 | 0.0 |